## Bonds broken and formed (computed, gas phase, 298.15 K, bond dissociation enthalpies in kcal/mol, ±0.6 kcal/mol)

ClC1CCC(Br)CC1 + C → CBr + ClC1CCCCC1: ΔH 7.5 kcal/mol
  broken: Br-C in ClC1CCC(Br)CC1 72.3, C-H in C 104.7
  formed: Br-C in CBr 70.2, C-H in ClC1CCCCC1 99.3

Clc1ccc(C2CCCCC2)cc1 + ClCl → Clc1ccc(C2CCCCC2)cc1Cl + Cl: ΔH -27.6 kcal/mol
  broken: C-H in Clc1ccc(C2CCCCC2)cc1 114.1, Cl-Cl in ClCl 57.8
  formed: C-Cl in Clc1ccc(C2CCCCC2)cc1Cl 96.5, H-Cl in Cl 103.0

FC(F)(F)C1CCC(Cl)CC1 + [H][H] → FC(F)F + ClC1CCCCC1: ΔH -1.2 kcal/mol
  broken: C-C in FC(F)(F)C1CCC(Cl)CC1 100.6, H-H in [H][H] 104.1
  formed: C-H in FC(F)F 106.6, C-H in ClC1CCCCC1 99.3

FC(F)(F)c1ccc(C2CCCCC2)cc1 + O → OC1CCCCC1c1ccc(C(F)(F)F)cc1 + [H][H]: ΔH 17.6 kcal/mol
  broken: C-H in FC(F)(F)c1ccc(C2CCCCC2)cc1 98.9, O-H in O 118.6
  formed: C-O in OC1CCCCC1c1ccc(C(F)(F)F)cc1 95.8, H-H in [H][H] 104.1